**Molecules in contact, calculated (isolated molecules, best geometry found, against the relaxed molecules far apart, ±0.4 kJ/mol)**

pair                     binding energy (kJ/mol)  closest contact
NCN1CC1 with c1cc[nH]c1  32                       N···H 1.95 Å
C=C[Si](C)(C)C with F    23                       C···H 2.22 Å